Computed electron affinities of radicals (gas phase, 298.15 K, ±2 kJ/mol)

radical,anion,electron affinity (kJ/mol)
N#C[C]1CCC(C2CO2)CC1,N#C[C-]1CCC(C2CO2)CC1,137
[O]Cc1cccc2ccc(Br)cc12,[O-]Cc1cccc2ccc(Br)cc12,232
CC(C)C1=C[N]C(Br)=N1,CC(C)c1c[n-]c(Br)n1,277